**Computed conformers of O=C(Br)COc1ccccc1 (gas phase, atoms numbered as in the SMILES, hydrogens last, machine-learned potential, ±0.1 kcal/mol)**

conformer: shape | relative energy (kcal/mol)
1: O1-C2-C4-O5 3°; C2-C4-O5-C6 77°; C4-O5-C6-C7 -3° | 0.00
2: O1-C2-C4-O5 -154°; C2-C4-O5-C6 71°; C4-O5-C6-C7 -180° | 1.03
3: O1-C2-C4-O5 0°; C2-C4-O5-C6 -179°; C4-O5-C6-C7 0° | 1.24
4: O1-C2-C4-O5 0°; C2-C4-O5-C6 -79°; C4-O5-C6-C7 -63° | 1.43
5: O1-C2-C4-O5 -145°; C2-C4-O5-C6 -175°; C4-O5-C6-C7 179° | 2.74